# Proton affinities, computed (gas phase, 298.15 K, ±0.5 kcal/mol)

## CC(=O)CNC(=O)c1ccccc1

| ion formed | atom | proton affinity (kcal/mol) |
| --- | --- | --- |
| CC(=O)CNC(=[OH+])c1ccccc1 | O | 218.6 |

## SC1CNCCO1

| ion formed | atom | proton affinity (kcal/mol) |
| --- | --- | --- |
| SC1C[NH2+]CCO1 | N | 219.7 |
| SC1CNCC[OH+]1 | O | 196.5 |

## C=Cc1cc(SC)cc(C(C)=O)c1

| ion formed | atom | proton affinity (kcal/mol) |
| --- | --- | --- |
| C=Cc1cc(SC)cc(C(C)=[OH+])c1 | O | 206.5 |
| C=Cc1cc([SH+]C)cc(C(C)=O)c1 | S | 200.1 |

## C=CC1CCC(C#N)C1

| ion formed | atom | proton affinity (kcal/mol) |
| --- | --- | --- |
| C=CC1CCC(C#[NH+])C1 | N | 194.9 |